## Conformers (calculated, isolated molecules, atoms numbered as in the SMILES, hydrogens last, machine-learned potential, ±0.4 kJ/mol)

### O=C(/C=C\CCc1ccccc1)CBr

| conformer | shape | ΔE (kJ/mol) |
| --- | --- | --- |
| 1 | O1-C2-C3-C4 40°; C3-C4-C5-C6 99°; C4-C5-C6-C7 -63°; C5-C6-C7-C8 -70°; O1-C2-C13-Br14 115° | 0.00 |
| 2 | O1-C2-C3-C4 -17°; C3-C4-C5-C6 -111°; C4-C5-C6-C7 62°; C5-C6-C7-C8 65°; O1-C2-C13-Br14 118° | 1.76 |
| 3 | O1-C2-C3-C4 13°; C3-C4-C5-C6 -88°; C4-C5-C6-C7 176°; C5-C6-C7-C8 -77°; O1-C2-C13-Br14 -120° | 1.98 |
| 4 | O1-C2-C3-C4 12°; C3-C4-C5-C6 -87°; C4-C5-C6-C7 -59°; C5-C6-C7-C8 100°; O1-C2-C13-Br14 115° | 3.04 |
| 5 | O1-C2-C3-C4 -16°; C3-C4-C5-C6 94°; C4-C5-C6-C7 58°; C5-C6-C7-C8 75°; O1-C2-C13-Br14 120° | 3.53 |

### C=C[C@@H](N/C=C/C1CC1)OC(C)=O

| conformer | shape | ΔE (kJ/mol) |
| --- | --- | --- |
| 1 | C1-C2-C3-N4 -127°; C2-C3-N4-C5 62°; C3-N4-C5-C6 144°; C5-C6-C7-C8 102°; C2-C3-O10-C11 169° | 0.00 |
| 2 | C1-C2-C3-N4 -127°; C2-C3-N4-C5 64°; C3-N4-C5-C6 142°; C5-C6-C7-C8 100°; C2-C3-O10-C11 170° | 0.06 |
| 3 | C1-C2-C3-N4 -124°; C2-C3-N4-C5 -173°; C3-N4-C5-C6 -146°; C5-C6-C7-C8 95°; C2-C3-O10-C11 140° | 4.30 |
| 4 | C1-C2-C3-N4 -146°; C2-C3-N4-C5 64°; C3-N4-C5-C6 -5°; C5-C6-C7-C8 142°; C2-C3-O10-C11 166° | 4.32 |

### C=C[C@@H](N/C=C\C1CC1)OC(C)=O

| conformer | shape | ΔE (kJ/mol) |
| --- | --- | --- |
| 1 | C1-C2-C3-N4 21°; C2-C3-N4-C5 66°; C3-N4-C5-C6 154°; C5-C6-C7-C8 -133°; C2-C3-O10-C11 165° | 0.00 |
| 2 | C1-C2-C3-N4 -123°; C2-C3-N4-C5 -172°; C3-N4-C5-C6 -145°; C5-C6-C7-C8 57°; C2-C3-O10-C11 140° | 2.88 |
| 3 | C1-C2-C3-N4 112°; C2-C3-N4-C5 57°; C3-N4-C5-C6 148°; C5-C6-C7-C8 127°; C2-C3-O10-C11 168° | 7.88 |
| 4 | C1-C2-C3-N4 16°; C2-C3-N4-C5 -173°; C3-N4-C5-C6 54°; C5-C6-C7-C8 -115°; C2-C3-O10-C11 89° | 15.22 |
| 5 | C1-C2-C3-N4 133°; C2-C3-N4-C5 63°; C3-N4-C5-C6 158°; C5-C6-C7-C8 125°; C2-C3-O10-C11 87° | 15.75 |

### CC(=O)NCNC(=O)CF

| conformer | shape | ΔE (kJ/mol) |
| --- | --- | --- |
| 1 | C1-C2-N4-C5 -174°; C2-N4-C5-N6 72°; N4-C5-N6-C7 73°; C5-N6-C7-O8 6°; N6-C7-C9-F10 3° | 0.00 |
| 2 | C1-C2-N4-C5 175°; C2-N4-C5-N6 -74°; N4-C5-N6-C7 -70°; C5-N6-C7-O8 -6°; N6-C7-C9-F10 -2° | 0.08 |
| 3 | C1-C2-N4-C5 -171°; C2-N4-C5-N6 72°; N4-C5-N6-C7 69°; C5-N6-C7-O8 5°; N6-C7-C9-F10 1° | 0.55 |
| 4 | C1-C2-N4-C5 -173°; C2-N4-C5-N6 66°; N4-C5-N6-C7 72°; C5-N6-C7-O8 6°; N6-C7-C9-F10 158° | 17.34 |
| 5 | C1-C2-N4-C5 15°; C2-N4-C5-N6 79°; N4-C5-N6-C7 70°; C5-N6-C7-O8 3°; N6-C7-C9-F10 0° | 19.02 |

### O=P(O)(O)Cc1ccc(C(F)(F)F)cc1

| conformer | shape | ΔE (kJ/mol) |
| --- | --- | --- |
| 1 | O1-P2-O3-H16 -33°; O1-P2-O4-H17 -19°; O1-P2-C5-C6 63°; P2-C5-C6-C7 109°; C8-C9-C10-F11 138° | 0.00 |
| 2 | O1-P2-O3-H16 17°; O1-P2-O4-H17 33°; O1-P2-C5-C6 -63°; P2-C5-C6-C7 -110°; C8-C9-C10-F11 143° | 0.01 |
| 3 | O1-P2-O3-H16 12°; O1-P2-O4-H17 -17°; O1-P2-C5-C6 180°; P2-C5-C6-C7 89°; C8-C9-C10-F11 151° | 4.35 |

### CC(C)[C@@H]1CCCC[C@@H]1CN

| conformer | shape | ΔE (kJ/mol) |
| --- | --- | --- |
| 1 | C1-C2-C4-C5 -87°; C8-C9-C10-N11 57°; C9-C10-N11-H31 -73°; C2 on C4 equatorial; C10 on C9 axial | 0.00 |
| 2 | C1-C2-C4-C5 -33°; C8-C9-C10-N11 174°; C9-C10-N11-H31 56°; C2 on C4 axial; C10 on C9 equatorial | 3.41 |
| 3 | C1-C2-C4-C5 -175°; C8-C9-C10-N11 -72°; C9-C10-N11-H31 -172°; C2 on C4 equatorial; C10 on C9 axial | 3.99 |
| 4 | C1-C2-C4-C5 -155°; C8-C9-C10-N11 71°; C9-C10-N11-H31 -70°; C2 on C4 axial; C10 on C9 equatorial | 6.09 |
| 5 | C1-C2-C4-C5 -66°; C8-C9-C10-N11 175°; C9-C10-N11-H31 -63°; C2 on C4 axial; C10 on C9 equatorial | 6.57 |